Geometry (computed, isolated molecules, Å, at the energy minimum)

39
C12H21N3O2S
N -0.0091 0.7785 -1.8844
H 2.7182 -0.8017 -1.9973
H 1.7733 1.3915 -2.2052
C -0.9829 -0.8813 -0.2708
O 2.7082 1.2745 -1.9642
H 2.1413 -2.2475 -0.1066
H 3.2719 1.9643 0.3524
N -2.0479 1.3163 -0.6203
H 3.1981 0.7810 1.6888
H -2.1742 1.5396 1.9905
H -0.2015 2.2262 -0.4150
H 2.9025 -1.2225 1.1001
C -1.4558 0.7788 1.6875
C 1.9757 -1.3925 0.5536
C 0.2862 -0.3813 -1.0324
H -0.5273 0.4558 -2.6937
O 1.4552 0.9823 0.5529
H 2.3064 2.2997 1.8063
H -1.4360 -0.0024 2.4460
C -0.8176 1.7956 -1.1974
H 3.7107 -0.0129 -0.7794
H -3.9872 0.5187 0.7145
C -3.3302 -0.3273 0.5155
C -0.5844 -2.1091 0.5755
H -3.6761 -0.8243 -0.3940
C 2.6356 1.5246 1.1199
H -3.4157 -1.0284 1.3388
H -1.0538 2.5723 -1.9223
C -1.6751 -2.7843 1.2747
C 2.7507 0.0421 -1.2962
S 0.7420 -1.8199 1.7860
H 0.5338 -1.2035 -1.7131
H -0.1840 -2.8527 -0.1227
H -2.6851 1.0331 -1.3564
C -1.9102 0.2127 0.3467
N -2.5060 -3.3608 1.8359
H -1.5987 -1.2988 -1.0801
H -0.4648 1.2165 1.6354
C 1.6139 -0.1528 -0.2698

Structure: CO[C@@]1(CO)CS[C@@H](C#N)[C@@H]2[C@H]1NCNC2(C)C

39
C12H21N3O2S
C 1.9566 -1.9822 -0.2477
N 1.4775 1.0205 0.0735
H 1.3300 -2.1546 -1.1169
O 2.2070 -1.0209 1.8323
H -2.0737 -0.6622 0.8613
C -2.8770 -1.3517 -0.9093
C -1.8461 1.0243 -2.5488
H -3.0710 1.2215 -0.1279
H 0.3649 2.7029 0.5139
H 3.5320 -0.9713 0.1304
C -1.1725 1.1878 -1.1892
H -2.0899 2.0158 -2.9285
O 3.0766 -1.2353 -0.6767
H -2.4314 2.8045 -0.5719
H 2.0931 0.6482 -0.6405
H -1.7416 1.9296 0.7935
H 1.0160 -0.4627 3.4545
N -0.0872 2.1481 -1.4281
C -0.6176 -0.1839 -0.6627
C 0.1768 -2.2384 1.4903
H -2.7569 0.4376 -2.5072
C -2.1609 1.8157 -0.2066
H 1.6553 2.9498 -0.6572
C 0.8696 2.2630 -0.3489
N -3.8138 -1.6043 -1.5387
H -0.0454 0.4183 1.3102
H -0.3039 -1.7863 2.3589
S -1.0902 -2.7737 0.3322
H 1.7763 0.8768 2.5456
H 0.4013 1.8863 -2.2770
C 0.4783 0.0292 0.4249
H 2.7567 -0.1873 3.5735
C 1.9032 -0.1443 2.9032
H 2.2699 -2.9572 0.1398
H 0.6956 -3.1381 1.8193
C -1.7064 -1.1042 -0.0687
H -0.1690 -0.6935 -1.5200
C 1.1821 -1.2740 0.8703
H -1.1644 0.5460 -3.2551

Structure: CO[C@@]1(CO)CS[C@H](C#N)[C@@H]2[C@@H]1NCNC2(C)C

27
C8H12F2O4S
H 0.2340 2.0048 -1.9750
C 0.7161 -0.8931 0.7570
H 0.0626 -0.6932 2.7953
H -0.8971 -2.1734 -0.6586
H 2.7929 -0.0575 -0.5679
H 1.4911 -2.4680 -0.4604
O 0.3668 -0.1814 -0.4351
O -2.0944 -0.6363 -1.1699
H -2.9492 2.2642 -0.2267
C -1.8761 0.5199 -0.8845
H 3.4153 -1.5013 0.2756
C -2.9028 1.5971 -1.0830
C -0.3511 -0.5915 1.7964
H -2.6304 2.1979 -1.9519
H 3.8113 0.1200 0.8719
C 3.0426 -0.4845 0.4019
O -0.5091 -2.8270 -0.0598
H -1.2085 -1.2448 1.6630
F -0.5971 3.2263 -0.6348
O 1.9248 -0.4430 1.2792
F 1.3641 2.3124 -0.3778
C 0.7535 -2.3597 0.3391
C -0.5120 0.8871 -0.2592
S -0.7964 1.1378 1.5282
C 0.1385 2.1158 -0.8938
H -3.8655 1.1286 -1.2602
H 1.0759 -2.9572 1.1910

Structure: CO[C@@]1(CO)CS[C@@](C(C)=O)(C(F)F)O1